## Computed bond dissociation enthalpies (gas phase, 298.15 K, ±0.5 kcal/mol)

### C#CN1CCN(CO)CC1

bond	radicals formed	bond dissociation enthalpy (kcal/mol)
C-N	[C]#C + OCN1CC[N]CC1	115.2
C-H	[C]#CN1CCN(CO)CC1 + [H]	113.6
O-H	C#CN1CCN(C[O])CC1 + [H]	105.8
C-H	C#CN1[CH]CN(CO)CC1 + [H]	94.6
C-H	C#CN1CCN([CH]O)CC1 + [H]	94.1
C-H	C#CN1C[CH]N(CO)CC1 + [H]	92.9
C-O	C#CN1CCN([CH2])CC1 + [OH]	90.8
C-N	C#CN1CC[N]CC1 + [CH2]O	82.2

### CC(=O)OCNC(=O)COS(C)(=O)=O

bond	radicals formed	bond dissociation enthalpy (kcal/mol)
N-H	CC(=O)OC[N]C(=O)COS(C)(=O)=O + [H]	113.0
C-H	[CH2]S(=O)(=O)OCC(=O)NCOC(C)=O + [H]	105.2
C-O	C[C]=O + CS(=O)(=O)OCC(=O)NC[O]	102.4
C-N	[CH2]OC(C)=O + CS(=O)(=O)OCC([NH])=O	102.3
C-N	CC(=O)OC[NH] + CS(=O)(=O)OC[C]=O	102.3
C-H	CC(=O)O[CH]NC(=O)COS(C)(=O)=O + [H]	100.1
C-H	[CH2]C(=O)OCNC(=O)COS(C)(=O)=O + [H]	99.2
C-C	[CH3] + CS(=O)(=O)OCC(=O)NCO[C]=O	97.2
C-H	CC(=O)OCNC(=O)[CH]OS(C)(=O)=O + [H]	95.7
C-C	CC(=O)OCN[C]=O + [CH2]OS(C)(=O)=O	89.5
C-O	CC([O])=O + [CH2]NC(=O)COS(C)(=O)=O	86.8
C-O	[CH2]C(=O)NCOC(C)=O + CS([O])(=O)=O	84.5
O-S	CC(=O)OCNC(=O)C[O] + C[S](=O)=O	81.5
C-S	CC(=O)OCNC(=O)CO[S](=O)=O + [CH3]	80.9

### C=NC(=O)CCC(C)=O

bond	radicals formed	bond dissociation enthalpy (kcal/mol)
C-H	[CH]=NC(=O)CCC(C)=O + [H]	99.3
C-H	[CH2]C(=O)CCC(=O)N=C + [H]	96.5
C-H	C=NC(=O)[CH]CC(C)=O + [H]	95.3
C-H	C=NC(=O)C[CH]C(C)=O + [H]	94.6
C-C	C=NC(=O)CC[C]=O + [CH3]	86.4
C-C	[CH2]CC(=O)N=C + C[C]=O	86.3
C-C	[CH2]C(=O)N=C + [CH2]C(C)=O	81.9
C-N	C=[N] + CC(=O)CC[C]=O	76.0
C-C	C=N[C]=O + [CH2]CC(C)=O	73.1

### O=C(NC(S)Cc1ccccc1)c1ccccc1

bond	radicals formed	bond dissociation enthalpy (kcal/mol)
C-H	O=C(NC(S)Cc1cc[c]cc1)c1ccccc1 + [H]	113.1
C-H	O=C(NC(S)Cc1ccccc1)c1cc[c]cc1 + [H]	112.8
C-H	O=C(NC(S)Cc1ccccc1)c1c[c]ccc1 + [H]	112.8
C-H	O=C(NC(S)Cc1c[c]ccc1)c1ccccc1 + [H]	112.8
C-H	O=C(NC(S)Cc1[c]cccc1)c1ccccc1 + [H]	112.7
C-H	O=C(NC(S)Cc1ccccc1)c1[c]cccc1 + [H]	110.8
N-H	O=C([N]C(S)Cc1ccccc1)c1ccccc1 + [H]	104.8
C-C	[CH2]C(S)NC(=O)c1ccccc1 + [c]1ccccc1	103.8
C-C	O=[C]NC(S)Cc1ccccc1 + [c]1ccccc1	102.3
C-N	O=[C]c1ccccc1 + [NH]C(S)Cc1ccccc1	96.5
C-H	O=C(N[C](S)Cc1ccccc1)c1ccccc1 + [H]	90.8
C-N	[NH]C(=O)c1ccccc1 + S[CH]Cc1ccccc1	90.2
C-H	O=C(NC(S)[CH]c1ccccc1)c1ccccc1 + [H]	89.6
S-H	O=C(NC([S])Cc1ccccc1)c1ccccc1 + [H]	87.7
C-C	O=C(N[CH]S)c1ccccc1 + [CH2]c1ccccc1	71.1
C-S	O=C(N[CH]Cc1ccccc1)c1ccccc1 + [SH]	68.3